Heats of reaction (calculated, gas phase, 298.15 K, machine-learned potential, ±0.03 eV)

| reaction | type | ΔH (eV) |
| --- | --- | --- |
| COc1nc(N)c(Cl)c(OC)n1 + hydrogen chloride (Cl) ⇌ COc1cc(N)nc(OC)n1 + chlorine (ClCl) | reverse of the chlorination of the aromatic ring | 1.190 |
| COc1nc(N)c([N+](=O)[O-])c(OC)n1 + water (O) ⇌ COc1cc(N)nc(OC)n1 + nitric acid (O[N+](=O)[O-]) | reverse of the nitration of the aromatic ring with nitric acid | 1.140 |
| COc1nc(N)cc(OCCl)n1 + hydrogen chloride (Cl) ⇌ COc1cc(N)nc(OC)n1 + chlorine (ClCl) | reverse of the chlorination of a saturated carbon | 1.265 |
| COc1cc(N)nc(OCCl)n1 + hydrogen chloride (Cl) ⇌ COc1cc(N)nc(OC)n1 + chlorine (ClCl) | reverse of the chlorination of a saturated carbon | 1.282 |